# Conformers, calculated (gas phase, atoms numbered as in the SMILES, hydrogens last, from a machine-learned potential, ±0.4 kJ/mol)

## O[C@H](/C=C/S)c1ccc(Cl)cc1

| conformer | shape | energy above the lowest (kJ/mol) |
| --- | --- | --- |
| 1 | H13-O1-C2-C3 -48°; O1-C2-C3-C4 117°; C3-C4-S5-H17 0°; O1-C2-C6-C7 25° | 0.0 |
| 2 | H13-O1-C2-C3 -50°; O1-C2-C3-C4 120°; C3-C4-S5-H17 161°; O1-C2-C6-C7 6° | 1.0 |
| 3 | H13-O1-C2-C3 -177°; O1-C2-C3-C4 -132°; C3-C4-S5-H17 -1°; O1-C2-C6-C7 43° | 2.0 |
| 4 | H13-O1-C2-C3 -174°; O1-C2-C3-C4 -133°; C3-C4-S5-H17 -170°; O1-C2-C6-C7 -142° | 3.0 |
| 5 | H13-O1-C2-C3 172°; O1-C2-C3-C4 120°; C3-C4-S5-H17 -1°; O1-C2-C6-C7 -140° | 3.4 |

## O[C@H](/C=C\S)c1ccc(F)cc1

| conformer | shape | energy above the lowest (kJ/mol) |
| --- | --- | --- |
| 1 | H13-O1-C2-C3 -54°; O1-C2-C3-C4 130°; C3-C4-S5-H17 -162°; O1-C2-C6-C7 -162° | 0.0 |
| 2 | H13-O1-C2-C3 176°; O1-C2-C3-C4 144°; C3-C4-S5-H17 -157°; O1-C2-C6-C7 -143° | 0.6 |
| 3 | H13-O1-C2-C3 173°; O1-C2-C3-C4 167°; C3-C4-S5-H17 18°; O1-C2-C6-C7 -106° | 3.8 |
| 4 | H13-O1-C2-C3 -55°; O1-C2-C3-C4 134°; C3-C4-S5-H17 6°; O1-C2-C6-C7 -8° | 4.1 |